## Computed electron affinities of radicals (gas phase, 298.15 K, from a machine-learned potential, ±0.4 kcal/mol)

radical: anion, electron affinity (kcal/mol)
- COCCC([NH])=S: COCCC([NH-])=S, 65.5